**Bond strengths (calculated, isolated molecules, 298.15 K, some bonds left out, from a machine-learned potential, ±0.02 eV)**

C=CC1COC(C=O)C1

bond	radicals formed	bond dissociation enthalpy (eV)
C-C	C=CC1C[CH]OC1 + formyl radical ([CH]=O)	3.371
C-H	C=CC1CO[C](C=O)C1 + hydrogen atom ([H])	3.410
C-H	C=C[C]1COC(C=O)C1 + hydrogen atom ([H])	3.639
C-H	C=CC1COC([C]=O)C1 + hydrogen atom ([H])	3.884
C-H	C=CC1[CH]OC(C=O)C1 + hydrogen atom ([H])	4.100
C-H	C=CC1[CH]C(C=O)OC1 + hydrogen atom ([H])	4.277
C-C	vinyl radical ([CH]=C) + O=CC1C[CH]CO1	4.307
C-H	C=[C]C1COC(C=O)C1 + hydrogen atom ([H])	4.712
C-H	[CH]=CC1COC(C=O)C1 + hydrogen atom ([H])	4.853

OOCc1ccccc1

bond	radicals formed	bond dissociation enthalpy (eV)
O-O	hydroxyl radical ([OH]) + [O]Cc1ccccc1	1.938
C-O	[O]O + benzyl radical ([CH2]c1ccccc1)	2.505
O-H	[O]OCc1ccccc1 + hydrogen atom ([H])	3.744
C-H	OOCc1c[c]ccc1 + hydrogen atom ([H])	4.890
C-H	OOCc1cc[c]cc1 + hydrogen atom ([H])	4.895
C-H	OOCc1[c]cccc1 + hydrogen atom ([H])	4.902

O=C(O)CC=CC1CO1

bond	radicals formed	bond dissociation enthalpy (eV)
C-C	O=[C]O + [CH2]C=CC1CO1	3.307
C-H	O=C(O)[CH]C=CC1CO1 + hydrogen atom ([H])	3.468
C-H	O=C(O)CC=C[C]1CO1 + hydrogen atom ([H])	4.052
C-C	[CH2]C(=O)O + [CH]=CC1CO1	4.222
C-H	O=C(O)CC=CC1[CH]O1 + hydrogen atom ([H])	4.508
C-C	[CH]=CCC(=O)O + [CH]1CO1	4.669
C-O	O=[C]CC=CC1CO1 + hydroxyl radical ([OH])	4.731
C-H	O=C(O)CC=[C]C1CO1 + hydrogen atom ([H])	4.736
O-H	[O]C(=O)CC=CC1CO1 + hydrogen atom ([H])	4.747
C-H	O=C(O)C[C]=CC1CO1 + hydrogen atom ([H])	4.766

CCC#CCSC

bond	radicals formed	bond dissociation enthalpy (eV)
C-S	[CH2]C#CCC + C[S]	2.635
C-S	CCC#CC[S] + methyl radical ([CH3])	3.253
C-C	methyl radical ([CH3]) + [CH2]C#CCSC	3.396
C-H	CCC#C[CH]SC + hydrogen atom ([H])	3.573
C-H	C[CH]C#CCSC + hydrogen atom ([H])	3.820
C-H	[CH2]SCC#CCC + hydrogen atom ([H])	4.093
C-H	[CH2]CC#CCSC + hydrogen atom ([H])	4.440
C-C	[C]#CCC + [CH2]SC	5.020
C-C	ethyl radical ([CH2]C) + [C]#CCSC	5.386

COC(CCN)OC

bond	radicals formed	bond dissociation enthalpy (eV)
C-O	methyl radical ([CH3]) + COC([O])CCN	3.549
C-C	[CH2]C(OC)OC + [CH2]N	3.614
C-N	[CH2]CC(OC)OC + amino radical ([NH2])	3.696
C-O	methoxy radical (C[O]) + CO[CH]CCN	3.837
C-C	CO[CH]OC + [CH2]CN	3.860
C-H	COC(C[CH]N)OC + hydrogen atom ([H])	3.971
C-H	CO[C](CCN)OC + hydrogen atom ([H])	4.127
C-H	[CH2]OC(CCN)OC + hydrogen atom ([H])	4.174
N-H	COC(CC[NH])OC + hydrogen atom ([H])	4.305
C-H	COC([CH]CN)OC + hydrogen atom ([H])	4.330

CC(C)c1nccnn1

bond	radicals formed	bond dissociation enthalpy (eV)
C-C	methyl radical ([CH3]) + C[CH]c1nccnn1	3.386
C-H	C[C](C)c1nccnn1 + hydrogen atom ([H])	3.730
C-C	isopropyl radical (C[CH]C) + [c]1nccnn1	4.442
C-H	[CH2]C(C)c1nccnn1 + hydrogen atom ([H])	4.445
C-H	CC(C)c1n[c]cnn1 + hydrogen atom ([H])	4.532
C-H	CC(C)c1nc[c]nn1 + hydrogen atom ([H])	4.730